Torsional profiles (computed, gas phase, the rest relaxed at each angle, atoms numbered as in the SMILES, hydrogens last, ±0.1 kcal/mol)

**C/C=C/C(N)=O**

C2-C3-C4-N5 angle (degrees)	relative energy (kcal/mol)
0	1.7
15	1.3
30	1.4
45	1.9
60	2.9
75	4.0
90	4.8
105	4.8
120	3.8
135	2.3
150	1.1
165	0.3
180	0.0
195	0.3
210	1.1
225	2.3
240	3.8
255	4.8
270	4.8
285	4.0
300	2.9
315	1.9
330	1.4
345	1.3

**CS(=O)(=O)c1ncccn1**

C1-S2-C5-N6 angle (degrees)	relative energy (kcal/mol)
0	0.0
15	0.1
30	0.4
45	0.8
60	1.3
75	1.9
90	2.2
105	1.9
120	1.4
135	0.8
150	0.4
165	0.1
180	0.0
195	0.1
210	0.4
225	0.8
240	1.4
255	1.9
270	2.2
285	1.9
300	1.3
315	0.8
330	0.4
345	0.1

**O=C1OCC[C@@H]1Cc1ccccc1**

C5-C6-C7-C8 angle (degrees)	relative energy (kcal/mol)
0	3.6
15	3.6
30	2.5
45	1.1
60	0.3
75	0.4
90	1.3
105	2.4
120	3.0
135	2.6
150	2.1
165	2.1
180	2.8
195	4.3
210	6.1
225	7.5
240	7.7
255	6.4
270	4.2
285	1.9
300	0.3
315	0.0
330	0.9
345	2.5

**O=C1OC[C@@H]1Cc1ccccc1**

C4-C5-C6-C7 angle (degrees)	relative energy (kcal/mol)
0	3.0
15	3.7
30	3.3
45	2.0
60	0.8
75	0.4
90	1.0
105	2.1
120	3.3
135	3.8
150	2.9
165	1.7
180	1.3
195	1.6
210	2.7
225	4.2
240	5.4
255	5.5
270	4.3
285	2.4
300	0.7
315	0.0
330	0.3
345	1.5